Computed enthalpies of isomers of C8H16N2Si (gas phase, 298.15 K, ±0.5 kcal/mol):

isomer: enthalpy above the lowest of these (kcal/mol)
CCC[Si](C)(C)c1ccn[nH]1: 0.0
C/N=C(/CCC#N)[Si](C)(C)C: 9.6